Bonds broken and formed, calculated (isolated molecules, 298.15 K, bond dissociation enthalpies in kcal/mol, from a machine-learned potential, ±0.6 kcal/mol):

FC(F)(F)c1cccc2cc[nH]c12 + Cl → FC(F)(F)c1cccc2cc(Cl)[nH]c12 + [H][H]: ΔH 16.9 kcal/mol
  broken: C-H in FC(F)(F)c1cccc2cc[nH]c12 118.9, Cl-H in Cl 103.0
  formed: C-Cl in FC(F)(F)c1cccc2cc(Cl)[nH]c12 100.9, H-H in [H][H] 104.1